## Calculated proton affinities (isolated molecules, 298.15 K, machine-learned potential, ±0.5 kcal/mol)

### N#Cc1ncc(S)cn1

ion formed,atom,proton affinity (kcal/mol)
N#Cc1ncc(S)c[nH+]1,N,199.6
[NH+]#Cc1ncc(S)cn1,N,190.5

### N#Cc1ncc([N+](=O)[O-])cn1

ion formed,atom,proton affinity (kcal/mol)
N#Cc1ncc([N+](=O)[O-])c[nH+]1,N,186.3
[NH+]#Cc1ncc([N+](=O)[O-])cn1,N,179.3

### NC(=O)c1cnc(Br)nc1

ion formed,atom,proton affinity (kcal/mol)
NC(=O)c1cnc(Br)[nH+]c1,N,207.9
NC(=[OH+])c1cnc(Br)nc1,O,199.3

### NC(=O)c1cnc(C(N)=O)nc1

ion formed,atom,proton affinity (kcal/mol)
NC(=O)c1cnc(C(N)=O)[nH+]c1,N,218.4
NC(=O)c1cnc(C(N)=[OH+])nc1,O,217.2
NC(=O)c1ncc(C(N)=[OH+])cn1,O,198.5

### NC(=O)c1cnc(C2CC2)nc1

ion formed,atom,proton affinity (kcal/mol)
NC(=O)c1cnc(C2CC2)[nH+]c1,N,217.8
NC(=[OH+])c1cnc(C2CC2)nc1,O,207.2

### NC(=O)c1cnc(Cl)nc1

ion formed,atom,proton affinity (kcal/mol)
NC(=O)c1cnc(Cl)[nH+]c1,N,206.8
NC(=[OH+])c1cnc(Cl)nc1,O,199.0